**Proton affinities (calculated, isolated molecules, 298.15 K, ±0.5 kcal/mol)**

**COCCC(=S)Oc1ccccc1**

ion formed	atom	proton affinity (kcal/mol)
C[OH+]CCC(=S)Oc1ccccc1	O	211.9
COCCC(=[SH+])Oc1ccccc1	S	211.7

**COCCC(=S)[N+](=O)[O-]**

ion formed	atom	proton affinity (kcal/mol)
C[OH+]CCC(=S)[N+](=O)[O-]	O	198.6
COCCC(=[SH+])[N+](=O)[O-]	S	184.2

**COCCC(N)=S**

ion formed	atom	proton affinity (kcal/mol)
COCCC(N)=[SH+]	S	217.8